**Calculated reaction enthalpies from bond strengths (isolated molecules, 298.15 K, bond dissociation enthalpies in kJ/mol, ±2 kJ/mol)**

NCc1ccc(CN)nn1 + ClCl → NCCl + NCc1ccc(Cl)nn1; broken C-C in NCc1ccc(CN)nn1 392.2, Cl-Cl in ClCl 242.0; formed C-Cl in NCCl 342.8, C-Cl in NCc1ccc(Cl)nn1 388.9; ΔH 634.2 - 731.7 = -97.5 kJ/mol

CC(=O)OC1CC(=O)N(C(N)=O)C1 + ClCl → CC(=O)OCl + NC(=O)N1CC(Cl)CC1=O; broken O-C in CC(=O)OC1CC(=O)N(C(N)=O)C1 368.1, Cl-Cl in ClCl 242.0; formed O-Cl in CC(=O)OCl 196.7, C-Cl in NC(=O)N1CC(Cl)CC1=O 342.1; ΔH 610.1 - 538.8 = 71.3 kJ/mol